## Heats of reaction, computed (gas phase, 298.15 K, from a machine-learned potential, ±0.04 eV)

reaction	type	ΔH (eV)
NC(=O)CC(C(=O)NCCO)C(F)(F)F + chlorine (ClCl) ⇌ NC(=O)C(Cl)C(C(=O)NCCO)C(F)(F)F + hydrogen chloride (Cl)	chlorination of a saturated carbon	-1.012
NC(=O)CC(C(=O)NCCO)C(F)(F)F + methane (C) ⇌ CCC(C(=O)NCCO)C(F)(F)F + formamide (NC=O)	exchange of groups with methane	0.433
NC(=O)CC(C(=O)NCCO)C(F)(F)F + water (O) ⇌ NC(=O)CC(C(=O)O)C(F)(F)F + ethanolamine (NCCO)	hydrolysis of the C(=O)-N bond	0.363
NC(=O)CC(C(=O)NCCO)C(F)(F)F + chlorine (ClCl) ⇌ NC(=O)CC(Cl)(C(=O)NCCO)C(F)(F)F + hydrogen chloride (Cl)	chlorination of a saturated carbon	-0.977
NC(=O)CC(Cc1ccccc1)C(=O)NCC=O + hydrogen cyanide (C#N) ⇌ N#CC(O)CNC(=O)C(CC(N)=O)Cc1ccccc1	addition of hydrogen cyanide to the carbonyl group	-0.752
NC(=O)CC(Cc1ccccc1)C(=O)NCC=O + nitric acid (O[N+](=O)[O-]) ⇌ NC(=O)CC(Cc1ccccc1[N+](=O)[O-])C(=O)NCC=O + water (O)	nitration of the aromatic ring with nitric acid	-1.208
NC(=O)CC(Cc1ccccc1)C(=O)NCC=O + hydrogen ([H][H]) ⇌ NC(=O)CC(Cc1ccccc1)C(=O)NCCO	hydrogenation of the C=O bond	-0.890
NC(=O)CC(Cc1ccccc1)C(=O)NCC=O + nitric acid (O[N+](=O)[O-]) ⇌ NC(=O)CC(Cc1ccc([N+](=O)[O-])cc1)C(=O)NCC=O + water (O)	nitration of the aromatic ring with nitric acid	-1.257
NC(=O)CC(S)C(=O)NCC1CC1 + hydrogen ([H][H]) ⇌ CC(C)CNC(=O)C(S)CC(N)=O	opening of the three-membered ring with hydrogen	-1.621
NC(=O)CC(S)C(=O)NCC1CC1 + methane (C) ⇌ methylcyclopropane (CC1CC1) + CNC(=O)C(S)CC(N)=O	exchange of groups with methane	0.262
NC(=O)CC(S)C(=O)NCC1CC1 + methane (C) ⇌ acetamide (CC(N)=O) + CC(S)C(=O)NCC1CC1	exchange of groups with methane	0.280
NC(=O)CC(S)C(=O)NCC1CC1 + chlorine (ClCl) ⇌ NC(=O)CC(S)C(=O)NC(Cl)C1CC1 + hydrogen chloride (Cl)	chlorination of a saturated carbon	-1.278